Computed electron affinities of radicals (isolated molecules, 298.15 K, machine-learned potential, ±0.03 eV)

radical: anion | electron affinity (eV)
- C=C[CH]C(=O)Nc1cccc(C(F)(F)F)c1: C=C[CH-]C(=O)Nc1cccc(C(F)(F)F)c1 | 2.272
- C=CCC(=O)[N]c1cccc(C(F)(F)F)c1: C=CCC(=O)[N-]c1cccc(C(F)(F)F)c1 | 3.160